**Heats of reaction, computed (gas phase, 298.15 K, ±0.7 kcal/mol)**

reaction,type,heat of reaction (kcal/mol)
N#CC(O)c1ccc(C(=O)O)s1 = O=Cc1ccc(C(=O)O)s1 + C#N,reverse of the addition of hydrogen cyanide to the carbonyl group,8.3
O=C(O)c1ccc(C(O)O)s1 = O=Cc1ccc(C(=O)O)s1 + O,reverse of the hydration of the carbonyl group,3.5
O=C1CCC(CCl)CC1Cc1ccccc1 + Cl = CC1CCC(=O)C(Cc2ccccc2)C1 + ClCl,reverse of the chlorination of a saturated carbon,27.0
CN=C1CCC(C)CC1Cc1ccccc1 + O = CC1CCC(=O)C(Cc2ccccc2)C1 + CN,reverse of the imine formation with methylamine,0.0
CC#CC(N)C(=O)NCCC(C)=NC + O = CC#CC(N)C(=O)NCCC(C)=O + CN,reverse of the imine formation with methylamine,-0.9
CC#CC(N)C(=O)NCCC(C)O = CC#CC(N)C(=O)NCCC(C)=O + [H][H],reverse of the hydrogenation of the C=O bond,11.6
ClC1CC1c1nc(C2CC2)co1 + Cl = c1oc(C2CC2)nc1C1CC1 + ClCl,reverse of the chlorination of a saturated carbon,27.7
Clc1oc(C2CC2)nc1C1CC1 + Cl = c1oc(C2CC2)nc1C1CC1 + ClCl,reverse of the chlorination of the aromatic ring,27.7
CC(=O)OC(CC=O)COc1ccc(Cl)cc1 + Cl = CC(=O)OC(CC=O)COc1ccccc1 + ClCl,reverse of the chlorination of the aromatic ring,29.4
CC(=O)OC(CC=O)COc1cccc(Cl)c1 + Cl = CC(=O)OC(CC=O)COc1ccccc1 + ClCl,reverse of the chlorination of the aromatic ring,28.9
Nc1ccc2cccc(O)c2c1 + 2 O = O=[N+]([O-])c1ccc2cccc(O)c2c1 + 3 [H][H],reverse of the reduction of the nitro group with hydrogen,109.2
O=[N+]([O-])c1ccc2cccc(O)c2c1Cl + Cl = O=[N+]([O-])c1ccc2cccc(O)c2c1 + ClCl,reverse of the chlorination of the aromatic ring,18.1
CN=C(C)OC + O=C=O = COC(C)=NCC(=O)O,reverse of the loss of carbon dioxide,4.9
COC(C)NCC(=O)O = COC(C)=NCC(=O)O + [H][H],reverse of the hydrogenation of the C=N bond,11.5
CC(Cl)C1CC(C(F)(F)F)CO1 + Cl = CCC1CC(C(F)(F)F)CO1 + ClCl,reverse of the chlorination of a saturated carbon,30.8
CCC1OCC(C(F)(F)F)C1Cl + Cl = CCC1CC(C(F)(F)F)CO1 + ClCl,reverse of the chlorination of a saturated carbon,28.4
Oc1ccc(C(O)Cl)s1 + Cl = OCc1ccc(O)s1 + ClCl,reverse of the chlorination of a saturated carbon,31.4
O=Cc1ccc(O)s1 + [H][H] = OCc1ccc(O)s1,reverse of the loss of hydrogen from the alcohol,-12.1
NCOC(=O)C(N)CCl + Cl = CC(N)C(=O)OCN + ClCl,reverse of the chlorination of a saturated carbon,28.1
CC(N)C(=O)O + NCO = CC(N)C(=O)OCN + O,reverse of the hydrolysis of the C(=O)-O bond,-4.4